A relaxed molecule, calculated positions (Å). Atoms in no particular order

atom x y z
H1 2.012 -0.502 2.379
O2 -3.645 -0.063 0.047
C3 -4.274 -0.962 -0.845
C4 -0.230 -1.442 0.109
H5 -5.302 -0.625 -0.934
H6 -2.019 -2.034 -0.906
H7 -4.257 -1.981 -0.456
C8 -1.579 -1.320 -0.228
H9 0.360 -2.231 -0.334
C10 0.378 -0.544 0.976
H11 3.972 3.032 0.950
H12 1.757 1.125 -2.881
O13 3.665 2.351 0.347
C14 -1.727 0.634 1.180
C15 2.626 0.411 0.589
S16 3.001 0.111 -1.164
O17 2.592 -1.287 -1.432
H18 -2.327 1.433 1.589
H19 0.739 0.828 -1.438
C20 1.700 1.188 -1.797
N21 3.020 1.450 1.214
H22 -3.798 -0.942 -1.827
H23 2.228 -1.624 1.020
C24 1.848 -0.646 1.312
H25 1.902 2.202 -1.459
C26 -0.390 0.499 1.505
H27 0.073 1.214 2.173
C28 -2.328 -0.278 0.308

Bonds of each atom but hydrogen, with their lengths:
O2: C3 1.414, C28 1.360
C3: O2 1.414, H5 1.085, H7 1.091, H22 1.091
C4: C8 1.396, H9 1.080, C10 1.388
C8: C4 1.396, H6 1.078, C28 1.391
C10: C4 1.388, C24 1.511, C26 1.399
O13: H11 0.960, N21 1.407
C14: H18 1.080, C26 1.383, C28 1.398
C15: S16 1.818, N21 1.275, C24 1.498
S16: C15 1.818, O17 1.481, C20 1.804
O17: S16 1.481
C20: H12 1.087, S16 1.804, H19 1.087, H25 1.088
N21: O13 1.407, C15 1.275
C24: H1 1.089, C10 1.511, C15 1.498, H23 1.089
C26: C10 1.399, C14 1.383, H27 1.083
C28: O2 1.360, C8 1.391, C14 1.398

Double bonds: C15=N21, S16=O17
Aromatic bonds: C4:C8, C4:C10, C8:C28, C10:C26, C14:C26, C14:C28

SMILES: COc1ccc(C/C(=N/O)[S@](C)=O)cc1

Atoms in the order of the SMILES: C3, O2, C28, C8, C4, C10, C24, C15, N21, O13, S16, C20, O17, C26, C14